Conformers of O=CCc1cccc(C(=O)O)c1, calculated (gas phase, atoms numbered as in the SMILES, hydrogens last, ±0.1 kcal/mol)

conformer: shape, energy above the lowest (kcal/mol)
1: O1-C2-C3-C4 -120°; C2-C3-C4-C5 76°; C7-C8-C9-O10 -180°; C8-C9-O11-H19 -180°, 0.00
2: O1-C2-C3-C4 -121°; C2-C3-C4-C5 75°; C7-C8-C9-O10 0°; C8-C9-O11-H19 180°, 0.14
3: O1-C2-C3-C4 128°; C2-C3-C4-C5 100°; C7-C8-C9-O10 0°; C8-C9-O11-H19 -180°, 0.33
4: O1-C2-C3-C4 129°; C2-C3-C4-C5 97°; C7-C8-C9-O10 180°; C8-C9-O11-H19 180°, 0.46
5: O1-C2-C3-C4 -1°; C2-C3-C4-C5 88°; C7-C8-C9-O10 0°; C8-C9-O11-H19 180°, 0.72